# Calculated conformers (isolated molecules, atoms numbered as in the SMILES, hydrogens last, ±0.004 eV)

## C=C[C@@H](OC/C=C/c1ccc(Cl)cc1)[C@H]1CO1

conformer,shape,ΔE (eV)
1,C1-C2-C3-O4 -3°; C2-C3-O4-C5 -171°; C3-O4-C5-C6 67°; O4-C5-C6-C7 -117°; C6-C7-C8-C9 10°,0.000
2,C1-C2-C3-O4 -2°; C2-C3-O4-C5 -170°; C3-O4-C5-C6 173°; O4-C5-C6-C7 -1°; C6-C7-C8-C9 2°,0.044
3,C1-C2-C3-O4 -4°; C2-C3-O4-C5 -172°; C3-O4-C5-C6 170°; O4-C5-C6-C7 125°; C6-C7-C8-C9 -173°,0.047
4,C1-C2-C3-O4 -1°; C2-C3-O4-C5 -116°; C3-O4-C5-C6 -63°; O4-C5-C6-C7 127°; C6-C7-C8-C9 25°,0.053
5,C1-C2-C3-O4 -7°; C2-C3-O4-C5 -83°; C3-O4-C5-C6 167°; O4-C5-C6-C7 -3°; C6-C7-C8-C9 170°,0.074

## C=C[C@@H](OC/C=C/c1ccc(Cl)cc1)N(C)C

conformer,shape,ΔE (eV)
1,C1-C2-C3-O4 0°; C2-C3-O4-C5 -173°; C3-O4-C5-C6 64°; O4-C5-C6-C7 -120°; C6-C7-C8-C9 13°,0.000
2,C1-C2-C3-O4 4°; C2-C3-O4-C5 -117°; C3-O4-C5-C6 68°; O4-C5-C6-C7 -121°; C6-C7-C8-C9 11°,0.008
3,C1-C2-C3-O4 -2°; C2-C3-O4-C5 -174°; C3-O4-C5-C6 173°; O4-C5-C6-C7 -6°; C6-C7-C8-C9 159°,0.034
4,C1-C2-C3-O4 0°; C2-C3-O4-C5 -171°; C3-O4-C5-C6 174°; O4-C5-C6-C7 123°; C6-C7-C8-C9 180°,0.036
5,C1-C2-C3-O4 113°; C2-C3-O4-C5 -78°; C3-O4-C5-C6 -72°; O4-C5-C6-C7 126°; C6-C7-C8-C9 -14°,0.054